# Bonds broken and formed, calculated (isolated molecules, 298.15 K, bond dissociation enthalpies in kJ/mol, machine-learned potential, ±2 kJ/mol)

N#CCC(N)C[N+](=O)[O-] + Br → NBr + N#CCCC[N+](=O)[O-]: ΔH 94.1 kJ/mol
  broken: N-C in N#CCC(N)C[N+](=O)[O-] 365.9, Br-H in Br 364.7
  formed: N-Br in NBr 217.8, C-H in N#CCCC[N+](=O)[O-] 418.7

COC(C)CC1CC1 + BrBr → BrC1CC1 + COC(C)CBr: ΔH -15.4 kJ/mol
  broken: C-C in COC(C)CC1CC1 417.1, Br-Br in BrBr 192.5
  formed: C-Br in BrC1CC1 324.3, C-Br in COC(C)CBr 300.7